Electron affinities of radicals, calculated (isolated molecules, 298.15 K, ±2 kJ/mol)

radical: anion, electron affinity (kJ/mol)
CC(C)(C)CN=CCC[NH]: CC(C)(C)CN=CCC[NH-], 94.3
CC(C)(C)CN=C[CH]S(C)(=O)=O: CC(C)(C)CN=C[CH-]S(C)(=O)=O, 264.4
[CH2]S(=O)(=O)CC=NCC(C)(C)C: [CH2-]S(=O)(=O)CC=NCC(C)(C)C, 236.8
CC(C)CC=N[CH]C(N)=O: CC(C)CC=N[CH-]C(N)=O, 157.8
CC(C)CC=NCC([NH])=O: CC(C)CC=NCC([NH-])=O, 291.0
CC(C)CC=NCC[NH]: CC(C)CC=NCC[NH-], 101.9